Conformers of CS(=O)(=O)[C@H]1SSC[C@H](CCO)C[C@@H]1OC(=O)c1ccc[nH]1, computed (isolated molecules, atoms numbered as in the SMILES, hydrogens last, ±0.004 eV)

| conformer | shape | ΔE (eV) |
| --- | --- | --- |
| 1 | C1-S2-C5-S6 42°; C8-C9-C10-C11 166°; C9-C10-C11-O12 80°; C10-C11-O12-H34 -98°; C13-C14-O15-C16 86°; hydrogen bond O12-H···O17 1.90 Å; hydrogen bond N22-H···O3 2.05 Å | 0.000 |
| 2 | C1-S2-C5-S6 36°; C8-C9-C10-C11 61°; C9-C10-C11-O12 175°; C10-C11-O12-H34 -63°; C13-C14-O15-C16 79°; hydrogen bond N22-H···O4 2.10 Å | 0.067 |
| 3 | C1-S2-C5-S6 -51°; C8-C9-C10-C11 -53°; C9-C10-C11-O12 -59°; C10-C11-O12-H34 -175°; C13-C14-O15-C16 86° | 0.193 |
| 4 | C1-S2-C5-S6 -77°; C8-C9-C10-C11 168°; C9-C10-C11-O12 -58°; C10-C11-O12-H34 -179°; C13-C14-O15-C16 -66° | 0.197 |
| 5 | C1-S2-C5-S6 51°; C8-C9-C10-C11 -72°; C9-C10-C11-O12 67°; C10-C11-O12-H34 69°; C13-C14-O15-C16 -65° | 0.219 |